# Computed geometry (gas phase, Å, at the energy minimum)

32
C11H19NO
C 0.908 -1.223 -0.113
H 1.044 -1.675 -1.100
C -1.173 0.146 -0.610
H -2.757 1.549 -1.050
C 0.364 2.345 -1.547
H 1.965 -0.294 2.521
H 0.443 -3.146 0.729
H -0.101 0.531 1.868
H 0.753 1.859 1.114
H 2.830 0.815 1.466
H 0.519 2.980 -0.666
H -1.608 2.116 0.174
H -1.232 -0.305 -1.610
H 0.793 2.857 -2.406
C 0.028 -2.136 0.751
H -3.041 -0.735 -0.019
C -2.002 -0.731 0.317
H -2.002 -0.331 1.335
O -1.026 2.242 -1.809
H 0.087 -1.798 1.790
C 0.315 0.185 -0.247
H -2.015 -2.797 0.972
C 1.021 0.987 -1.347
H -1.514 -2.559 -0.693
C 2.004 0.105 1.504
N 2.211 -0.946 0.489
H 0.968 0.429 -2.285
C -1.434 -2.147 0.317
H 2.615 -1.779 0.896
H 2.076 1.122 -1.104
C -1.704 1.560 -0.769
C 0.666 0.775 1.134
SMILES: C1C[C@H]2COCC[C@@]23CCN[C@H]3C1

32
C11H19NO
C -0.376 1.408 -1.649
H 0.068 1.925 -2.501
C -1.099 -0.103 2.418
C 2.417 -0.953 0.604
H -0.228 1.708 1.522
C 0.938 -1.353 0.532
H -1.771 0.602 2.905
H 2.163 1.689 0.110
H 0.782 -0.316 -1.639
H -0.763 2.181 -0.981
H -1.250 0.106 -3.140
C -1.815 -0.720 -1.207
O 2.873 -0.172 -0.490
C 0.097 -0.085 0.331
H 2.508 1.457 -1.617
H 2.601 -0.407 1.536
H 0.785 -2.053 -0.293
H -1.248 -1.605 -1.507
C 2.081 0.989 -0.731
N -1.868 -0.887 1.410
H -2.872 -0.980 -1.252
H -0.706 -0.766 3.186
C -1.517 0.482 -2.151
H 0.693 -1.872 1.463
H 3.050 -1.838 0.610
H 0.975 0.645 2.241
H -1.543 -1.847 1.428
C 0.048 0.663 1.672
H -2.428 1.069 -2.274
C 0.655 0.533 -0.955
H -1.828 0.757 0.245
C -1.420 -0.259 0.173
SMILES: C1C[C@H]2COCC[C@@]23CCN[C@@H]3C1

30
C10H14BNO4
O 4.420 -3.727 -0.570
H -1.460 0.723 2.466
H -1.137 2.555 -2.634
H -2.162 4.087 -1.138
C -2.448 3.058 -0.930
H -2.471 1.445 -2.396
C -0.853 0.652 1.564
C -2.049 2.640 0.495
H 3.874 -0.685 0.119
C -1.643 1.174 0.364
C 2.483 -2.377 0.238
O 2.410 -4.887 -0.163
H 4.726 -4.603 -0.813
C -1.735 2.056 -1.874
H 1.504 -4.768 0.130
H -3.527 2.995 -1.058
H -0.723 0.171 -1.369
C -0.879 1.170 -0.960
B 3.123 -3.731 -0.181
H -2.845 2.795 1.223
H -2.544 0.560 0.253
O -1.318 -1.695 1.511
H 0.105 1.616 -0.799
C 0.867 -1.114 0.917
N 1.860 -0.287 0.767
O 1.162 -2.392 0.620
H 0.056 1.239 1.690
C -0.515 -0.800 1.365
C 2.899 -1.084 0.334
H -1.180 3.213 0.829
SMILES: O=C(CC1CCCC1)c1ncc(B(O)O)o1